# Calculated reaction thermochemistry (gas phase, 298.15 K, machine-learned potential, ±0.6 kcal/mol)

{"reaction": "C1CC2SC2CO1 + OO = O=S1C2CCOCC21 + O", "type": "oxidation of the sulfur atom with hydrogen peroxide", "heat_of_reaction_kcal_per_mol": -50.1}
{"reaction": "C1CC2SC2CO1 + ClCl = ClC12COCCC1S2 + Cl", "type": "chlorination of a saturated carbon", "heat_of_reaction_kcal_per_mol": -28.0}
{"reaction": "C1CC2SC2CO1 + ClCl = ClC1OCCC2SC12 + Cl", "type": "chlorination of a saturated carbon", "heat_of_reaction_kcal_per_mol": -32.6}
{"reaction": "C1CC2SCC12 + OO = O=S1CC2CCC21 + O", "type": "oxidation of the sulfur atom with hydrogen peroxide", "heat_of_reaction_kcal_per_mol": -53.5}
{"reaction": "C1CC2SCC12 + ClCl = ClC12CCC1CS2 + Cl", "type": "chlorination of a saturated carbon", "heat_of_reaction_kcal_per_mol": -32.6}
{"reaction": "C1CC2SCC12 + [H][H] = CCC1CCS1", "type": "opening of the four-membered ring with hydrogen", "heat_of_reaction_kcal_per_mol": -35.8}
{"reaction": "C1CC2SCC12 + [H][H] = C1CCSCC1", "type": "opening of the four-membered ring with hydrogen", "heat_of_reaction_kcal_per_mol": -51.3}
{"reaction": "C1CC2SCC2N1 + ClCl = ClC1SC2CCNC12 + Cl", "type": "chlorination of a saturated carbon", "heat_of_reaction_kcal_per_mol": -30.2}
{"reaction": "C1CC2SCC2N1 + ClCl = ClC1CC2SCC2N1 + Cl", "type": "chlorination of a saturated carbon", "heat_of_reaction_kcal_per_mol": -33.7}
{"reaction": "C1CC2SCC2N1 + OO = O=S1CC2NCCC21 + O", "type": "oxidation of the sulfur atom with hydrogen peroxide", "heat_of_reaction_kcal_per_mol": -53.0}